Electron affinities of radicals (calculated, isolated molecules, 298.15 K, ±2 kJ/mol):

| radical | anion | electron affinity (kJ/mol) |
| --- | --- | --- |
| [NH]C(=O)CC(=O)OCO | [NH-]C(=O)CC(=O)OCO | 317.1 |
| NC(=O)[CH]C(=O)OCO | NC(=O)[CH-]C(=O)OCO | 289.8 |
| [NH]C(=O)CC(=O)OCS | [NH-]C(=O)CC(=O)OCS | 315.8 |
| NC(=O)[CH]C(=O)OCS | NC(=O)[CH-]C(=O)OCS | 285.9 |
| NC(=O)CC(=O)OC[S] | NC(=O)CC(=O)OC[S-] | 264.4 |
| [NH]C(=O)CC(=O)OC[SiH3] | [NH-]C(=O)CC(=O)OC[SiH3] | 307.2 |
| NC(=O)[CH]C(=O)OC[SiH3] | NC(=O)[CH-]C(=O)OC[SiH3] | 271.2 |
| [NH]C(=O)CC(=O)OCc1ccccc1 | [NH-]C(=O)CC(=O)OCc1ccccc1 | 318.9 |
| NC(=O)[CH]C(=O)OCc1ccccc1 | NC(=O)[CH-]C(=O)OCc1ccccc1 | 270.7 |